## Computed enthalpies of homolysis of NCC1CSC2CCCC12[N+](=O)[O-] (gas phase, 298.15 K, some bonds left out, ±2 kJ/mol)

bond: radicals formed; enthalpy of homolysis (kJ/mol)
C-C: [CH2]N + O=[N+]([O-])C12[CH]CSC1CCC2; 343
C-N: [NH2] + [CH2]C1CSC2CCCC12[N+](=O)[O-]; 364
C-H: NCC1CS[C]2CCCC21[N+](=O)[O-] + [H]; 381
C-H: N[CH]C1CSC2CCCC12[N+](=O)[O-] + [H]; 384
C-H: NCC1[CH]SC2CCCC12[N+](=O)[O-] + [H]; 386
C-H: NCC1CSC2CC[CH]C12[N+](=O)[O-] + [H]; 407
C-H: NC[C]1CSC2CCCC12[N+](=O)[O-] + [H]; 407
C-H: NCC1CSC2[CH]CCC12[N+](=O)[O-] + [H]; 410
C-H: NCC1CSC2C[CH]CC12[N+](=O)[O-] + [H]; 412
N-H: [NH]CC1CSC2CCCC12[N+](=O)[O-] + [H]; 421